Enthalpies of isomers (calculated, isolated molecules, 298.15 K, ±0.01 eV)

C12H14O2:

isomer	ΔH relative to the lowest isomer listed (eV)
O=C1[C@H](Cc2ccccc2)CC[C@H]1O	0.000
O=C1[C@H](Cc2ccccc2)CC[C@@H]1O	0.015

C10H10OS:

isomer	ΔH relative to the lowest isomer listed (eV)
C=C/C=C(\C)C(=O)c1cccs1	0.000
C=C/C=C(/C)C(=O)c1cccs1	0.047